Conformers, computed (isolated molecules, atoms numbered as in the SMILES, hydrogens last, ±0.4 kJ/mol)

**CSC(C)(C)c1csc(N)c1**

conformer  shape                                                    ΔE (kJ/mol)
1          C1-S2-C3-C4 -172°; S2-C3-C6-C7 124°; S8-C9-N10-H22 -43°  0.0
2          C1-S2-C3-C4 71°; S2-C3-C6-C7 -56°; S8-C9-N10-H22 -44°    8.6
3          C1-S2-C3-C4 56°; S2-C3-C6-C7 120°; S8-C9-N10-H22 -45°    8.8
4          C1-S2-C3-C4 66°; S2-C3-C6-C7 50°; S8-C9-N10-H22 -43°     14.2

**C[C@@](N)(Oc1cc(C(=O)O)c(O)nn1)S(N)(=O)=O**

conformer  shape                                                                                                                                                                                             ΔE (kJ/mol)
1          C1-C2-N3-H22 43°; C1-C2-O4-C5 178°; C2-O4-C5-C6 -172°; C6-C7-C8-O9 -179°; C7-C8-O10-H25 180°; hydrogen bond N3-H···N14 2.24 Å; hydrogen bond O12-H···O9 1.80 Å; hydrogen bond N16-H···N14 2.21 Å  0.0
2          C1-C2-N3-H22 58°; C1-C2-O4-C5 -64°; C2-O4-C5-C6 167°; C6-C7-C8-O9 180°; C7-C8-O10-H25 -180°; hydrogen bond N3-H···N14 2.25 Å; hydrogen bond O12-H···O9 1.80 Å                                     9.1
3          C1-C2-N3-H22 167°; C1-C2-O4-C5 179°; C2-O4-C5-C6 -176°; C6-C7-C8-O9 -10°; C7-C8-O10-H25 -179°; hydrogen bond N3-H···N14 2.25 Å; hydrogen bond N16-H···N14 2.21 Å                                  12.9
4          C1-C2-N3-H22 54°; C1-C2-O4-C5 179°; C2-O4-C5-C6 177°; C6-C7-C8-O9 -2°; C7-C8-O10-H25 0°                                                                                                           18.6
5          C1-C2-N3-H22 -63°; C1-C2-O4-C5 -67°; C2-O4-C5-C6 173°; C6-C7-C8-O9 8°; C7-C8-O10-H25 179°; hydrogen bond N3-H···N14 2.24 Å                                                                        20.4